Computed bonds broken and formed (isolated molecules, 298.15 K, bond dissociation enthalpies in kJ/mol, ±2 kJ/mol)

CC(=O)C(F)Cc1ccncc1 + ammonia (N) → CC(=O)C(N)F + Cc1ccncc1: ΔH 19.7 kJ/mol
  broken: C-C in CC(=O)C(F)Cc1ccncc1 303.4, N-H in ammonia (N) 448.6
  formed: C-N in CC(=O)C(N)F 352.6, C-H in Cc1ccncc1 379.7